# Conformers (computed, gas phase, atoms numbered as in the SMILES, hydrogens last, machine-learned potential, ±0.4 kJ/mol)

## O=C(OCCCO)OCc1ccc(Cl)cc1

| conformer | shape | energy above the lowest (kJ/mol) |
| --- | --- | --- |
| 1 | O1-C2-O3-C4 3°; C2-O3-C4-C5 94°; O3-C4-C5-C6 -65°; C4-C5-C6-O7 -60°; C5-C6-O7-H23 78°; hydrogen bond O7-H···O1 1.97 Å | 0.00 |
| 2 | O1-C2-O3-C4 6°; C2-O3-C4-C5 83°; O3-C4-C5-C6 59°; C4-C5-C6-O7 -73°; C5-C6-O7-H23 59° | 13.02 |
| 3 | O1-C2-O3-C4 0°; C2-O3-C4-C5 -179°; O3-C4-C5-C6 -63°; C4-C5-C6-O7 -175°; C5-C6-O7-H23 -173° | 17.48 |
| 4 | O1-C2-O3-C4 1°; C2-O3-C4-C5 81°; O3-C4-C5-C6 170°; C4-C5-C6-O7 60°; C5-C6-O7-H23 179° | 18.12 |
| 5 | O1-C2-O3-C4 3°; C2-O3-C4-C5 79°; O3-C4-C5-C6 48°; C4-C5-C6-O7 54°; C5-C6-O7-H23 -84° | 19.43 |

## CCc1nc(C#Cc2nc(S)nnc2OCCNC)[nH]c1Br

| conformer | shape | energy above the lowest (kJ/mol) |
| --- | --- | --- |
| 1 | C1-C2-C3-N4 -69°; N9-C10-S11-H28 179°; N13-C14-O15-C16 6°; C14-O15-C16-C17 -179°; O15-C16-C17-N18 -56°; hydrogen bond N20-H···N18 2.02 Å | 0.00 |
| 2 | C1-C2-C3-N4 -65°; N9-C10-S11-H28 -180°; N13-C14-O15-C16 -5°; C14-O15-C16-C17 -178°; O15-C16-C17-N18 62° | 18.61 |
| 3 | C1-C2-C3-N4 67°; N9-C10-S11-H28 180°; N13-C14-O15-C16 8°; C14-O15-C16-C17 91°; O15-C16-C17-N18 -61° | 21.07 |
| 4 | C1-C2-C3-N4 69°; N9-C10-S11-H28 0°; N13-C14-O15-C16 0°; C14-O15-C16-C17 -81°; O15-C16-C17-N18 177° | 25.02 |

## O=C/C(CCF)=N/O

| conformer | shape | energy above the lowest (kJ/mol) |
| --- | --- | --- |
| 1 | O1-C2-C3-C4 -1°; C2-C3-C4-C5 94°; C3-C4-C5-F6 -179°; C3-N7-O8-H14 -179° | 0.00 |
| 2 | O1-C2-C3-C4 -5°; C2-C3-C4-C5 -105°; C3-C4-C5-F6 59°; C3-N7-O8-H14 179° | 0.18 |